Isomers (computed, gas phase, 298.15 K, machine-learned potential, ±0.2 kcal/mol)

C10H19P:

isomer: relative enthalpy (kcal/mol)
CP(C)[C@@H]1C[C@H]2CCC[C@@H]1C2: 0.0
CP(C)[C@@H]1C[C@@H]2CCC[C@H]1C2: 0.9

C8H9NO3:

N#CC/C=C/C(=O)CCC(=O)O: 0.0
N#CC/C=C\C(=O)CCC(=O)O: 1.4